## Calculated electron affinities of radicals (gas phase, 298.15 K, from a machine-learned potential, ±0.6 kcal/mol)

| radical | anion | electron affinity (kcal/mol) |
| --- | --- | --- |
| C#Cc1ccncc1C[NH] | C#Cc1ccncc1C[NH-] | 30.0 |
| O=C(Nc1ccccn1)NC1CSC[N]1 | O=C(Nc1ccccn1)NC1CSC[N-]1 | 45.0 |
| CC#CC=C([O])C[Si](C)(C)C | CC#CC=C([O-])C[Si](C)(C)C | 45.5 |
| O=C([N]c1ccccn1)NC1CSCN1 | O=C([N-]c1ccccn1)NC1CSCN1 | 70.3 |
| O=C([N]C1CSCN1)Nc1ccccn1 | O=C([N-]C1CSCN1)Nc1ccccn1 | 76.1 |
| [C]#Cc1ccncc1CN | [C-]#Cc1ccncc1CN | 87.3 |